Conformers of OB(O)CSSCOc1ccccc1, calculated (gas phase, atoms numbered as in the SMILES, hydrogens last, ±0.1 kcal/mol):

| conformer | shape | relative energy (kcal/mol) |
| --- | --- | --- |
| 1 | H15-O1-B2-O3 -179°; O1-B2-O3-H16 0°; O1-B2-C4-S5 -62°; B2-C4-S5-S6 115°; C4-S5-S6-C7 -87° | 0.00 |
| 2 | H15-O1-B2-O3 2°; O1-B2-O3-H16 -177°; O1-B2-C4-S5 156°; B2-C4-S5-S6 -58°; C4-S5-S6-C7 -83° | 1.06 |
| 3 | H15-O1-B2-O3 -178°; O1-B2-O3-H16 0°; O1-B2-C4-S5 -52°; B2-C4-S5-S6 66°; C4-S5-S6-C7 81° | 3.38 |
| 4 | H15-O1-B2-O3 0°; O1-B2-O3-H16 -180°; O1-B2-C4-S5 -2°; B2-C4-S5-S6 178°; C4-S5-S6-C7 86° | 5.93 |